Calculated forces (kcal/mol/Å, ±0.2) and positions (Å), a distorted molecule. Atoms in the order of the SMILES, hydrogens last

## O=S(=O)(OCc1ccc(F)cc1)c1ccccc1

Energy above the relaxed shape: 152.4 kcal/mol

Forces:
O1 -16.5 -18.9 -60.0
S2 49.9 90.7 33.9
O3 0.2 -30.2 37.9
O4 17.5 -17.6 -10.8
C5 -65.5 58.5 29.1
C6 97.9 23.4 -138.9
C7 68.4 -214.0 38.5
C8 2.4 141.4 -143.0
C9 -39.7 -24.8 99.2
F10 17.4 -37.4 -12.0
C11 73.3 8.3 -55.8
C12 -30.0 -24.5 0.2
C13 -75.7 115.6 285.2
C14 40.7 -139.5 -183.5
C15 -32.7 60.3 148.2
C16 -1.7 -152.3 -112.4
C17 14.1 81.5 -61.7
C18 83.0 -58.1 -325.4
H19 44.4 -6.9 -37.2
H20 -61.7 -41.4 4.7
H21 -91.7 85.4 120.4
H22 -16.7 -36.4 65.1
H23 -58.1 51.9 34.5
H24 7.9 10.8 -16.4
H25 -51.5 43.3 137.3
H26 14.4 23.8 -18.9
H27 15.8 54.5 12.3
H28 0.4 -2.9 57.7
H29 -6.1 -44.5 71.4

Positions:
O1 -2.023 2.068 0.987
S2 -1.708 1.961 -0.449
O3 -2.297 2.745 -1.520
O4 -0.169 2.644 -0.449
C5 0.826 2.468 0.689
C6 1.023 1.046 1.015
C7 0.817 0.556 2.174
C8 1.222 -0.916 2.539
C9 1.798 -1.544 1.437
F10 2.018 -2.825 1.705
C11 2.075 -1.062 0.207
C12 1.838 0.306 0.064
C13 -1.471 0.283 -1.001
C14 -1.571 -0.544 0.110
C15 -1.420 -1.929 -0.342
C16 -0.928 -2.133 -1.532
C17 -0.818 -1.239 -2.530
C18 -1.041 0.150 -2.131
H19 0.168 2.887 1.587
H20 1.811 3.142 0.472
H21 0.277 0.998 2.806
H22 0.909 -1.349 3.387
H23 2.843 -1.774 -0.463
H24 2.082 0.783 -0.849
H25 -1.891 -0.455 1.001
H26 -1.708 -2.771 0.349
H27 -0.984 -3.276 -1.856
H28 -0.663 -1.422 -3.669
H29 -0.980 0.968 -3.054